Calculated positions (Å), displacements from the relaxed shape (Å), forces (eV/Å, ±0.009) and work on the way back, half of force times distance (eV), distorted molecules. Atoms in the order of the SMILES, hydrogens last

# CC(C)CSCO

19
positions, displacements, forces, work
C -1.490 -1.558 -0.253 -0.044 0.062 -0.053 -0.366 -2.912 6.591 0.257
C -0.171 -0.872 -0.269 -0.053 -0.001 -0.063 0.915 2.005 4.305 0.161
C 0.821 -1.390 -1.182 -0.046 0.134 -0.016 -0.771 -7.030 -3.036 0.429
C -0.428 0.610 -0.531 -0.064 0.020 0.037 7.399 -3.568 -6.543 0.393
S 1.023 1.694 -0.363 -0.046 0.015 0.007 0.216 -0.720 -0.261 0.011
C 1.043 1.798 1.408 0.051 -0.141 -0.003 0.520 8.086 -3.300 0.552
O -0.033 2.665 1.859 0.116 0.021 0.021 -0.212 -0.768 0.884 0.011
H -2.315 -1.121 0.527 -0.170 0.061 0.015 2.241 -0.862 -1.825 0.230
H -1.432 -2.748 -0.021 -0.131 -0.081 -0.083 0.133 2.782 -0.292 0.109
H -1.871 -1.526 -1.147 0.036 0.058 0.042 -2.427 0.347 -5.048 0.140
H 0.306 -0.837 0.803 0.005 0.071 0.000 -0.880 -0.584 -1.599 0.023
H 0.396 -1.561 -2.253 -0.058 -0.025 -0.076 0.589 0.818 1.535 0.086
H 1.774 -1.015 -1.255 -0.038 -0.031 -0.064 1.830 1.605 0.100 0.063
H 1.109 -2.650 -0.988 0.041 -0.096 -0.114 -1.008 3.391 -0.018 0.182
H -1.062 0.974 0.020 0.112 -0.039 -0.006 -7.134 3.714 5.402 0.488
H -0.601 0.672 -1.606 0.049 0.002 0.013 -0.762 0.376 0.084 0.018
H 1.980 2.330 1.620 0.063 -0.129 -0.044 0.011 -0.901 0.420 -0.049
H 0.781 1.017 1.880 -0.191 0.033 -0.050 -0.692 -6.153 3.254 0.117
H -0.144 3.452 1.344 0.056 0.001 0.026 0.398 0.374 -0.653 -0.003

Sum of the work: 3.218 eV. Energy above the relaxed shape: 3.252 eV

# C=CC[C@H]1CC[C@@H](C(F)(F)F)C1=O

24
positions, displacements, forces, work
C 0.979 1.732 2.822 0.045 -0.034 -0.008 -3.013 1.321 2.364 0.100
C 1.616 1.360 1.752 0.010 0.000 -0.001 0.819 -0.392 -0.844 -0.005
C 1.013 1.197 0.418 0.009 0.009 0.021 -0.404 0.060 -0.592 0.008
C 1.115 -0.241 -0.087 0.018 0.031 0.000 -0.651 -0.741 0.283 0.017
C 0.204 -1.234 0.720 -0.016 0.000 0.007 1.270 -0.232 -0.643 0.012
C -1.169 -1.138 0.024 -0.009 0.002 -0.025 0.634 0.075 1.290 0.019
C -0.840 -1.071 -1.416 -0.001 -0.027 0.027 0.205 1.423 -1.892 0.045
C -1.883 -0.331 -2.240 0.011 0.007 0.012 -0.778 -1.294 0.452 0.006
F -1.990 0.922 -1.880 0.012 -0.029 0.016 -0.062 1.257 0.420 0.015
F -1.675 -0.356 -3.541 -0.028 0.021 0.017 0.260 -0.218 -0.407 0.009
F -3.114 -0.899 -2.028 -0.016 -0.001 0.029 0.542 0.177 -0.118 0.006
C 0.523 -0.293 -1.497 -0.004 0.045 -0.001 -0.205 -1.000 0.666 0.022
O 1.020 0.125 -2.501 -0.027 0.024 -0.013 0.115 0.279 -0.272 -0.004
H -0.155 2.003 2.766 -0.037 -0.010 -0.005 2.142 -0.549 0.131 0.037
H 1.441 1.852 3.825 0.023 -0.021 0.035 -0.286 -0.160 -0.965 0.018
H 2.662 1.139 1.835 0.001 0.019 -0.011 0.496 -0.147 -0.058 0.001
H -0.052 1.511 0.423 -0.014 -0.003 0.012 0.603 0.040 -0.050 0.005
H 1.580 1.774 -0.315 0.053 -0.037 0.017 -0.255 0.354 0.011 0.013
H 2.172 -0.535 -0.108 0.025 0.030 0.006 -0.266 -0.014 -0.062 0.004
H 0.194 -0.975 1.773 0.004 0.011 0.002 -0.160 0.023 0.099 0.000
H 0.661 -2.261 0.635 0.058 -0.009 0.016 -0.689 0.849 0.006 0.024
H -1.677 -0.229 0.345 -0.004 0.004 -0.026 0.048 0.078 -0.050 -0.001
H -1.796 -1.951 0.300 0.006 0.033 0.017 -0.528 -0.674 0.063 0.012
H -0.709 -2.012 -1.931 0.001 0.024 -0.051 0.164 -0.516 0.168 0.010

Sum of the work: 0.376 eV. Energy above the relaxed shape: 0.382 eV

# O=CCC(=O)/N=C\[N+](=O)[O-]

14
positions, displacements, forces, work
O -1.589 0.333 2.530 0.039 -0.030 0.034 -1.018 -0.430 0.117 0.011
C -0.689 0.746 1.872 -0.004 -0.028 0.000 2.279 0.943 0.340 0.018
C -0.802 1.201 0.417 0.001 -0.005 -0.006 -0.373 -0.615 -0.558 -0.003
C 0.479 0.954 -0.372 -0.002 0.010 -0.058 1.672 1.243 2.790 0.076
O 1.587 1.343 0.025 0.030 -0.002 -0.014 -2.057 -0.695 -0.883 0.024
N 0.320 0.340 -1.573 -0.008 0.046 -0.003 0.206 -2.920 -2.329 0.064
C 0.438 -0.909 -1.810 0.002 0.021 -0.051 -0.346 1.643 2.059 0.036
N 0.659 -1.868 -0.590 -0.029 0.042 0.065 2.533 -6.140 -12.396 0.569
O 1.055 -3.039 -1.003 0.043 -0.011 0.010 -1.021 2.480 0.437 0.033
O 0.571 -1.566 0.456 0.025 -0.046 -0.035 -1.376 3.953 10.740 0.296
H 0.344 0.904 2.364 0.029 0.026 0.044 -1.085 -0.213 -0.880 0.038
H -0.975 2.264 0.389 -0.019 -0.025 -0.031 0.101 0.599 0.290 0.013
H -1.699 0.773 -0.063 -0.034 0.044 -0.029 0.486 -0.119 0.260 0.015
H 0.379 -1.468 -2.735 0.006 -0.038 -0.018 -0.002 0.273 0.012 0.005

Sum of the work: 1.195 eV. Energy above the relaxed shape: 1.115 eV